Computed electron affinities of radicals (isolated molecules, 298.15 K, from a machine-learned potential, ±2 kJ/mol)

| radical | anion | electron affinity (kJ/mol) |
| --- | --- | --- |
| O=C([N]C(O)Cc1ccccc1)c1ccccc1 | O=C([N-]C(O)Cc1ccccc1)c1ccccc1 | 325 |
| [O]C(Cc1ccccc1)NC(=O)c1ccccc1 | O=C(NC([O-])Cc1ccccc1)c1ccccc1 | 276 |
| C[N]C(=O)C[SiH3] | C[N-]C(=O)C[SiH3] | 275 |
| CNC(=O)[CH][SiH3] | CNC(=O)[CH-][SiH3] | 200 |
| [CH2]C(=O)Nc1coc(C=O)n1 | [CH2-]C(=O)Nc1coc(C=O)n1 | 216 |
| CC(=O)[N]c1coc(C=O)n1 | CC(=O)[N-]c1coc(C=O)n1 | 311 |